Enthalpies of homolysis (calculated, isolated molecules, 298.15 K, from a machine-learned potential, ±2 kJ/mol)

Cc1nnnc(Br)c1O

| bond | radicals formed | enthalpy of homolysis (kJ/mol) |
| --- | --- | --- |
| C-C | [CH3] + Oc1[c]nnnc1Br | 433 |
| C-Br | Cc1nnn[c]c1O + [Br] | 324 |
| C-O | Cc1[c]c(Br)nnn1 + [OH] | 478 |
| C-H | [CH2]c1nnnc(Br)c1O + [H] | 384 |
| O-H | Cc1nnnc(Br)c1[O] + [H] | 396 |

CC(C)(C)c1ccc2ccc(C3CC3)cc2n1

| bond | radicals formed | enthalpy of homolysis (kJ/mol) |
| --- | --- | --- |
| C-C | [CH3] + C[C](C)c1ccc2ccc(C3CC3)cc2n1 | 319 |
| C-C | C[C](C)C + [c]1ccc2ccc(C3CC3)cc2n1 | 396 |
| C-C | CC(C)(C)c1ccc2cc[c]cc2n1 + [CH]1CC1 | 473 |
| C-H | [CH2]C(C)(C)c1ccc2ccc(C3CC3)cc2n1 + [H] | 426 |
| C-H | CC(C)(C)c1[c]cc2ccc(C3CC3)cc2n1 + [H] | 467 |
| C-H | CC(C)(C)c1c[c]c2ccc(C3CC3)cc2n1 + [H] | 468 |
| C-H | CC(C)(C)c1ccc2[c]cc(C3CC3)cc2n1 + [H] | 471 |
| C-H | CC(C)(C)c1ccc2c[c]c(C3CC3)cc2n1 + [H] | 470 |
| C-H | CC(C)(C)c1ccc2ccc([C]3CC3)cc2n1 + [H] | 406 |
| C-H | CC(C)(C)c1ccc2ccc(C3[CH]C3)cc2n1 + [H] | 453 |
| C-H | CC(C)(C)c1ccc2ccc(C3CC3)[c]c2n1 + [H] | 479 |

CS(=O)(=O)C1CCCCC1N

| bond | radicals formed | enthalpy of homolysis (kJ/mol) |
| --- | --- | --- |
| C-S | [CH3] + NC1CCCCC1[S](=O)=O | 297 |
| C-S | C[S](=O)=O + NC1[CH]CCCC1 | 307 |
| C-N | CS(=O)(=O)C1[CH]CCCC1 + [NH2] | 367 |
| C-H | [CH2]S(=O)(=O)C1CCCCC1N + [H] | 436 |
| C-H | CS(=O)(=O)[C]1CCCCC1N + [H] | 407 |
| C-H | CS(=O)(=O)C1[CH]CCCC1N + [H] | 417 |
| C-H | CS(=O)(=O)C1C[CH]CCC1N + [H] | 415 |
| C-H | CS(=O)(=O)C1CC[CH]CC1N + [H] | 415 |
| C-H | CS(=O)(=O)C1CCC[CH]C1N + [H] | 419 |
| C-H | CS(=O)(=O)C1CCCC[C]1N + [H] | 387 |
| N-H | CS(=O)(=O)C1CCCCC1[NH] + [H] | 421 |

CC(=O)ONC(=O)N[N+](=O)[O-]

| bond | radicals formed | enthalpy of homolysis (kJ/mol) |
| --- | --- | --- |
| C-C | [CH3] + O=[C]ONC(=O)N[N+](=O)[O-] | 409 |
| C-O | C[C]=O + [O]NC(=O)N[N+](=O)[O-] | 301 |
| N-O | CC([O])=O + [NH]C(=O)N[N+](=O)[O-] | 256 |
| C-N | CC(=O)O[NH] + O=[C]N[N+](=O)[O-] | 339 |
| C-N | CC(=O)ON[C]=O + [NH][N+](=O)[O-] | 377 |
| C-H | [CH2]C(=O)ONC(=O)N[N+](=O)[O-] + [H] | 415 |
| N-H | CC(=O)O[N]C(=O)N[N+](=O)[O-] + [H] | 410 |
| N-H | CC(=O)ONC(=O)[N][N+](=O)[O-] + [H] | 446 |
| N-N | CC(=O)ONC([NH])=O + O=[N+][O-] | 202 |

CCC=Cc1cccc(C(C)C)c1

| bond | radicals formed | enthalpy of homolysis (kJ/mol) |
| --- | --- | --- |
| C-C | [CH3] + [CH2]C=Cc1cccc(C(C)C)c1 | 295 |
| C-C | [CH2]C + [CH]=Cc1cccc(C(C)C)c1 | 420 |
| C-C | [CH]=CCC + CC(C)c1c[c]ccc1 | 488 |
| C-C | CCC=Cc1c[c]ccc1 + C[CH]C | 421 |
| C-C | C[CH]c1cccc(C=CCC)c1 + [CH3] | 321 |
| C-H | [CH2]CC=Cc1cccc(C(C)C)c1 + [H] | 425 |
| C-H | C[CH]C=Cc1cccc(C(C)C)c1 + [H] | 334 |
| C-H | CC[C]=Cc1cccc(C(C)C)c1 + [H] | 451 |
| C-H | CCC=[C]c1cccc(C(C)C)c1 + [H] | 435 |
| C-H | CCC=Cc1[c]ccc(C(C)C)c1 + [H] | 469 |
| C-H | CCC=Cc1c[c]cc(C(C)C)c1 + [H] | 470 |
| C-H | CCC=Cc1cc[c]c(C(C)C)c1 + [H] | 470 |
| C-H | CCC=Cc1cccc([C](C)C)c1 + [H] | 364 |
| C-H | [CH2]C(C)c1cccc(C=CCC)c1 + [H] | 424 |
| C-H | CCC=Cc1[c]c(C(C)C)ccc1 + [H] | 466 |

CS(=O)(=O)C(CCl)=NO

| bond | radicals formed | enthalpy of homolysis (kJ/mol) |
| --- | --- | --- |
| C-S | [CH3] + O=[S](=O)C(CCl)=NO | 305 |
| C-S | C[S](=O)=O + ON=[C]CCl | 298 |
| C-C | CS(=O)(=O)[C]=NO + [CH2]Cl | 392 |
| C-Cl | [CH2]C(=NO)S(C)(=O)=O + [Cl] | 288 |
| N-O | CS(=O)(=O)C(=[N])CCl + [OH] | 254 |
| C-H | [CH2]S(=O)(=O)C(CCl)=NO + [H] | 438 |
| C-H | CS(=O)(=O)C([CH]Cl)=NO + [H] | 371 |
| O-H | CS(=O)(=O)C(CCl)=N[O] + [H] | 348 |